## Reaction energies (computed, gas phase, 298.15 K, ±3 kJ/mol)

reaction	type	ΔH (kJ/mol)	ΔG (kJ/mol)
CC(=O)OCCCCCc1ccccc1 + methane, C ⇌ CCCCc1ccccc1 + ethyl acetate, CCOC(C)=O	exchange of groups with methane	17	-2
CC(=O)OCCCCN[N+](=O)[O-] + chlorine, ClCl ⇌ CC(=O)OCCC(Cl)CN[N+](=O)[O-] + hydrogen chloride, Cl	chlorination of a saturated carbon	-123	-122
CC(=O)OCCCCOC(C)=O + chlorine, ClCl ⇌ CC(=O)OCCCC(Cl)OC(C)=O + hydrogen chloride, Cl	chlorination of a saturated carbon	-128	-128
CC(=O)OCCCC[N+](=O)[O-] + methane, C ⇌ CCC[N+](=O)[O-] + ethyl acetate, CCOC(C)=O	exchange of groups with methane	13	0
CC(C)(C)CCCCC(F)(F)F + chlorine, ClCl ⇌ CC(C)(C)CCCC(Cl)C(F)(F)F + hydrogen chloride, Cl	chlorination of a saturated carbon	-107	-103
CC(C)(C)CCCCC(N)=O + chlorine, ClCl ⇌ CC(C)(C)C(Cl)CCCC(N)=O + hydrogen chloride, Cl	chlorination of a saturated carbon	-132	-125
CC(C)(C)CCCCCl + chlorine, ClCl ⇌ CC(C)(C)CCC(Cl)CCl + hydrogen chloride, Cl	chlorination of a saturated carbon	-129	-126
CC(C)(C)CCCCS + chlorine, ClCl ⇌ CC(C)(C)C(Cl)CCCS + hydrogen chloride, Cl	chlorination of a saturated carbon	-130	-123